Reaction energies, calculated (gas phase, 298.15 K, ±0.02 eV)

reaction                                     type                                 reaction enthalpy (eV)  ΔG (eV)  log10 K
C=C(C)COC + water, O -> COCC(C)CO            addition of water to the C=C bond    -0.390                  0.110    -1.9
C=C(C)COC + bromine, BrBr -> COCC(C)(Br)CBr  addition of bromine to the C=C bond  -1.296                  -0.786   13.3